**Enthalpies of isomers (calculated, isolated molecules, 298.15 K)**

C7H13NO (±0.018 eV)

isomer,ΔH relative to the lowest isomer listed (eV)
OCC[C@@H]1N[C@H]1C1CC1,1.739
OCC/C=N/CC1CC1,1.239
CN(C)[C@@H]1CC[C@H]1C=O,1.198
C=C[C@@H](N)O/C=C\CC,1.154
CC(C)(C)C[C@@H](O)C#N,0.000

C6H15NOS (±0.018 eV)

isomer,ΔH relative to the lowest isomer listed (eV)
CSC[C@@H](CO)N(C)C,1.015
CCC[C@@H](CN)[S@@](C)=O,0.955
CS[C@@](N)(O)CC(C)C,0.108
CC(C)(C)C[C@@](N)(O)S,0.046
CSC[C@@](N)(O)C(C)C,0.000

C15H26BrN3 (±0.013 eV)

isomer,ΔH relative to the lowest isomer listed (eV)
CC(C)n1ncc(C[C@@H]2CC[C@H](Br)[C@@H]2C(C)(C)C)n1,0.314
CC(C)n1ncc(C[C@@H]2CC[C@@H](Br)[C@@H]2C(C)(C)C)n1,0.254
CC(C)n1ncc(C[C@@H]2CC[C@@H](Br)[C@H]2C(C)(C)C)n1,0.165
CC(C)n1ncc(C[C@@H]2CC[C@H](Br)[C@H]2C(C)(C)C)n1,0.000

C5H7NO2S (±0.008 eV)

isomer,ΔH relative to the lowest isomer listed (eV)
C=C/C=N\OC(=O)CS,0.030
C=C/C=N/OC(=O)CS,0.000

C10H9F2N5O5S (±0.014 eV)

isomer,ΔH relative to the lowest isomer listed (eV)
NS(=O)(=O)/C(=N\[C@@H]1COc2cnoc21)c1cc(NC(F)F)on1,0.033
NS(=O)(=O)/C(=N/[C@@H]1COc2cnoc21)c1cc(NC(F)F)on1,0.000

C8H11NO4 (±0.01 eV)

isomer,ΔH relative to the lowest isomer listed (eV)
NC(=O)[C@@H]1C[C@H](C(=O)O)CCC1=O,0.028
NC(=O)[C@@H]1C[C@@H](C(=O)O)CCC1=O,0.000

C7H7F2NO2S (±0.02 eV)

isomer,ΔH relative to the lowest isomer listed (eV)
C[C@@H](C=O)c1ncc(SC(F)F)o1,0.841
O=S(=O)(CC(F)F)c1ccncc1,0.575
O=S(=O)(NC(F)F)c1ccccc1,0.059
NS(=O)(=O)c1ccc(C(F)F)cc1,0.000

C3H8N2O2 (±0.014 eV)

isomer,ΔH relative to the lowest isomer listed (eV)
COCN(C)N=O,3.123
NCCC[N+](=O)[O-],3.103
N/C(CCO)=N\O,1.710
C[C@@H](NN)C(=O)O,0.936
CN(C)NC(=O)O,0.832
NCOCC(N)=O,0.312
COCNC(N)=O,0.098
COC(=O)NCN,0.000